Bonds broken and formed (calculated, gas phase, 298.15 K, bond dissociation enthalpies in kJ/mol, ±2 kJ/mol):

3-vinylpyridine, C=Cc1cccnc1 + chloromethane, CCl -> C=Cc1cncc(C)c1 + hydrogen chloride, Cl: ΔH -42.8 kJ/mol
  broken: C-H in 3-vinylpyridine, C=Cc1cccnc1 472.9, C-Cl in chloromethane, CCl 349.7
  formed: C-C in C=Cc1cncc(C)c1 434.3, H-Cl in hydrogen chloride, Cl 431.1

trifluoromethylcyclobutane, FC(F)(F)C1CCC1 + hydrogen peroxide, OO -> OC1CC(C(F)(F)F)C1 + water, O: ΔH -275.1 kJ/mol
  broken: C-H in trifluoromethylcyclobutane, FC(F)(F)C1CCC1 419.7, O-O in hydrogen peroxide, OO 209.5
  formed: C-O in OC1CC(C(F)(F)F)C1 407.9, H-O in water, O 496.4